Calculated proton affinities (gas phase, 298.15 K, ±0.02 eV)

C=C(C)C1NC1[N+](=O)[O-]

ion formed	atom	proton affinity (eV)
C=C(C)C1[NH2+]C1[N+](=O)[O-]	N	8.778

CCC(CSC)C(=O)O

ion formed	atom	proton affinity (eV)
CCC(C[SH+]C)C(=O)O	S	8.955
CCC(CSC)C(O)=[OH+]	O	8.927